Geometry and vibrations, computed (isolated molecules, Å, at the energy minimum)

**CC(=O)Nc1ccc2cc([N+](=O)[O-])oc2c1, C10H8N2O4**

Vibrational wavenumbers, cm⁻¹: 22, 44, 54, 72, 102, 103, 186, 205, 270, 284, 317, 363, 393, 423, 441, 520, 533, 584, 586, 604, 628, 649, 664, 746, 766, 784, 812, 830, 859, 863, 905, 958, 959, 968, 988, 1022, 1058, 1118, 1154, 1176, 1229, 1263, 1281, 1301, 1345, 1385, 1399, 1406, 1458, 1478, 1497, 1538, 1559, 1586, 1616, 1641, 1674, 1769, 3053, 3127, 3172, 3174, 3208, 3264, 3284, 3639
Zero-point energy: 456.7 kJ/mol
Entropy at 298.15 K (vibrations below 60 cm^-1 counted as 60): 493.7 J/(mol K)
Rotational constants (GHz): 1.479, 0.245, 0.210

24
C10H8N2O4
C 0.621 0.216 -0.190
C -1.779 -0.131 0.100
N -1.027 1.649 -1.305
H -2.011 1.807 -1.432
H -0.238 3.968 -3.502
N 2.770 -3.150 2.401
C -0.185 2.519 -1.956
H 1.458 0.745 -0.612
C 0.771 -0.870 0.657
H -2.786 0.185 -0.140
H -1.145 4.418 -2.055
C -1.590 -1.206 0.940
C -0.903 3.597 -2.730
O 3.898 -2.790 2.108
C 0.341 -2.619 2.022
O 1.977 -1.380 1.042
C 1.667 -2.418 1.852
H -0.108 -3.387 2.624
O 2.478 -4.092 3.128
H -1.826 3.237 -3.181
O 1.025 2.450 -1.897
H -2.437 -1.731 1.358
C -0.277 -1.594 1.232
C -0.693 0.579 -0.465

**CC(=O)Oc1cc2ccc(C#N)cc2o1, C11H7NO3**

Vibrational wavenumbers, cm⁻¹: 33, 54, 92, 104, 104, 158, 186, 259, 279, 307, 354, 433, 434, 480, 486, 535, 582, 587, 636, 646, 669, 742, 748, 759, 808, 842, 847, 892, 924, 959, 971, 1000, 1045, 1072, 1133, 1154, 1171, 1226, 1235, 1293, 1315, 1346, 1383, 1413, 1469, 1480, 1486, 1521, 1619, 1632, 1672, 1840, 2278, 3069, 3145, 3189, 3202, 3216, 3225, 3317
Zero-point energy: 413.0 kJ/mol
Entropy at 298.15 K (vibrations below 60 cm^-1 counted as 60): 468.1 J/(mol K)
Rotational constants (GHz): 2.444, 0.266, 0.240

22
C11H7NO3
H 1.320 1.803 -0.296
H 3.350 -0.498 3.624
C -3.431 -1.810 -2.798
O -0.238 -0.903 0.769
C -1.878 0.083 -2.844
C 2.345 0.872 2.351
H 3.718 1.221 3.920
H -2.300 0.357 -3.799
O 2.645 1.792 1.651
C -1.880 -1.461 -0.946
O 1.360 -0.035 2.032
C 2.940 0.509 3.673
H 2.165 0.514 4.435
H -0.480 1.710 -2.800
C 0.683 0.951 -0.172
C -0.869 -0.684 -0.424
C -0.342 0.450 -1.050
C -0.861 0.840 -2.286
H -2.264 -2.331 -0.437
N -4.278 -2.424 -3.297
C -2.381 -1.052 -2.184
C 0.677 0.094 0.877